**Conformers (computed, isolated molecules, atoms numbered as in the SMILES, hydrogens last, ±0.004 eV)**

OB(O)/C=C/Br:

| conformer | shape | ΔE (eV) |
| --- | --- | --- |
| 1 | H7-O1-B2-O3 180°; O1-B2-O3-H8 0°; O1-B2-C4-C5 179° | 0.000 |
| 2 | H7-O1-B2-O3 0°; O1-B2-O3-H8 180°; O1-B2-C4-C5 179° | 0.047 |
| 3 | H7-O1-B2-O3 0°; O1-B2-O3-H8 0°; O1-B2-C4-C5 -180° | 0.102 |

OCC/C=C/Br:

| conformer | shape | ΔE (eV) |
| --- | --- | --- |
| 1 | H7-O1-C2-C3 -56°; O1-C2-C3-C4 65°; C2-C3-C4-C5 -107° | 0.000 |
| 2 | H7-O1-C2-C3 175°; O1-C2-C3-C4 -63°; C2-C3-C4-C5 -122° | 0.040 |
| 3 | H7-O1-C2-C3 -179°; O1-C2-C3-C4 -178°; C2-C3-C4-C5 -116° | 0.051 |
| 4 | H7-O1-C2-C3 -77°; O1-C2-C3-C4 62°; C2-C3-C4-C5 114° | 0.057 |
| 5 | H7-O1-C2-C3 -50°; O1-C2-C3-C4 66°; C2-C3-C4-C5 13° | 0.073 |

CC(C)(C)/C=C\C#N:

| conformer | shape | ΔE (eV) |
| --- | --- | --- |
| 1 | C1-C2-C5-C6 -60° | 0.000 |
| 2 | C1-C2-C5-C6 0° | 0.000 |

COC/C=C/C#N:

| conformer | shape | ΔE (eV) |
| --- | --- | --- |
| 1 | C1-O2-C3-C4 -180°; O2-C3-C4-C5 0° | 0.000 |
| 2 | C1-O2-C3-C4 84°; O2-C3-C4-C5 8° | 0.042 |
| 3 | C1-O2-C3-C4 -177°; O2-C3-C4-C5 -129° | 0.066 |
| 4 | C1-O2-C3-C4 -81°; O2-C3-C4-C5 -124° | 0.118 |

C[S@](=O)/C=C\C#N:

| conformer | shape | ΔE (eV) |
| --- | --- | --- |
| 1 | C1-S2-C4-C5 -86° | 0.000 |
| 2 | C1-S2-C4-C5 121° | 0.072 |

N#C/C=C/CCl:

| conformer | shape | ΔE (eV) |
| --- | --- | --- |
| 1 | C3-C4-C5-Cl6 0° | 0.000 |
| 2 | C3-C4-C5-Cl6 -118° | 0.014 |